# Calculated molecules in contact (gas phase, best geometry found, against the relaxed molecules far apart, from a machine-learned potential, ±0.4 kJ/mol)

| pair | binding energy (kJ/mol) | closest contact |
| --- | --- | --- |
| O=C1C[C@@H]1CO with CO (methanol) | 28 | O···H 1.91 Å |
| BrBr (bromine) with CC(C)C (isobutane) | 9 | Br···H 3.16 Å |
| CSCC(=O)S with Nc1ccccc1 (aniline) | 29 | H···C 2.77 Å |
| CN(C)CF with CN (methylamine) | 17 | N···H 2.26 Å |
| O=C(O)C=S with CC=O (acetaldehyde) | 25 | O···H 2.36 Å |
| COC(=O)CCl with c1ccccc1 (benzene) | 22 | H···C 2.77 Å |